Reaction enthalpies from bond strengths, calculated (gas phase, 298.15 K, bond dissociation enthalpies in kcal/mol, machine-learned potential, ±0.5 kcal/mol)

C=CCC(=O)C=CCCN + F -> NCCF + C=CCC(=O)C=C: ΔH 13.9 kcal/mol
  broken: C-C in C=CCC(=O)C=CCCN 101.9, F-H in F 136.3
  formed: C-F in NCCF 113.9, C-H in C=CCC(=O)C=C 110.4